## Calculated acidities (isolated molecules, 298.15 K, machine-learned potential, ±2 kJ/mol)

### COC1CCC(O)CC1

ion formed	atom	deprotonation enthalpy (kJ/mol)
COC1CCC([O-])CC1	O	1558

### N#CC1CCC(N)CC1

ion formed	atom	deprotonation enthalpy (kJ/mol)
N#C[C-]1CCC(N)CC1	C	1562
N#CC1CCC([NH-])CC1	N	1612

### N#CC1CCCCC1

ion formed	atom	deprotonation enthalpy (kJ/mol)
N#C[C-]1CCCCC1	C	1570